Calculated electron affinities of radicals (gas phase, 298.15 K, from a machine-learned potential, ±2 kJ/mol):

{"radical": "Cc1cn(C([O])=O)nn1", "anion": "Cc1cn(C(=O)[O-])nn1", "electron_affinity_kj_per_mol": 439}
{"radical": "CC1=C(C(F)F)[N]N=C1", "anion": "Cc1cn[n-]c1C(F)F", "electron_affinity_kj_per_mol": 300}
{"radical": "Cc1cnc(C(C)(C)C)c([N]c2c[nH]cn2)c1", "anion": "Cc1cnc(C(C)(C)C)c([N-]c2c[nH]cn2)c1", "electron_affinity_kj_per_mol": 179}
{"radical": "Cc1cnc(C(C)(C)C)c(NC2=C[N]C=N2)c1", "anion": "Cc1cnc(C(C)(C)C)c(Nc2c[n-]cn2)c1", "electron_affinity_kj_per_mol": 230}